**Conformers (calculated, isolated molecules, atoms numbered as in the SMILES, hydrogens last, machine-learned potential, ±0.1 kcal/mol)**

NC(=O)[C@H]1C[C@H](C(=O)O)C(=O)O1

conformer: shape, energy above the lowest (kcal/mol)
1: H13-N1-C2-O3 172°; N1-C2-C4-C5 -125°; C5-C6-C7-O8 26°; C6-C7-O9-H19 12°; hydrogen bond O9-H···O11 1.87 Å, 0.00
2: H13-N1-C2-O3 174°; N1-C2-C4-C5 -125°; C5-C6-C7-O8 -29°; C6-C7-O9-H19 176°, 0.20
3: H13-N1-C2-O3 3°; N1-C2-C4-C5 -118°; C5-C6-C7-O8 -24°; C6-C7-O9-H19 177°, 0.59
4: H13-N1-C2-O3 176°; N1-C2-C4-C5 -117°; C5-C6-C7-O8 119°; C6-C7-O9-H19 180°, 1.36
5: H13-N1-C2-O3 -170°; N1-C2-C4-C5 108°; C5-C6-C7-O8 26°; C6-C7-O9-H19 12°; hydrogen bond O9-H···O11 1.86 Å, 1.73

NC(=O)[C@H]1C[C@@H](C(=O)O)C(=O)O1

1: H13-N1-C2-O3 175°; N1-C2-C4-C5 -112°; C5-C6-C7-O8 -29°; C6-C7-O9-H19 -11°; hydrogen bond O9-H···O11 1.85 Å, 0.00
2: H13-N1-C2-O3 -11°; N1-C2-C4-C5 -138°; C5-C6-C7-O8 87°; C6-C7-O9-H19 176°, 0.57
3: H13-N1-C2-O3 176°; N1-C2-C4-C5 -112°; C5-C6-C7-O8 -125°; C6-C7-O9-H19 178°, 0.98
4: H13-N1-C2-O3 168°; N1-C2-C4-C5 -114°; C5-C6-C7-O8 -18°; C6-C7-O9-H19 -10°; hydrogen bond O9-H···O11 1.97 Å, 1.31